# Calculated geometry (isolated molecules, Å, at the energy minimum)

## C=CCCC(=O)[S@@](C)=O, C6H10O2S

Rotational constants (GHz): 2.014, 1.029, 0.925

19
C=CCCC(=O)[S@@](C)=O C6H10O2S
H 2.663 1.247 0.823
C -0.860 -1.806 -0.335
H 1.482 1.748 -0.435
C -0.676 0.261 -1.775
H -1.638 -0.105 0.795
H -1.788 -2.377 -0.402
S 0.467 1.456 1.701
H -0.059 -2.537 -0.206
H -1.191 -1.499 1.775
H -0.878 0.945 -0.958
C -0.646 -1.063 -1.621
H -0.517 0.700 -2.750
C -0.914 -0.911 0.897
C 0.446 -0.338 1.197
H 2.052 2.930 0.783
H -0.460 -1.685 -2.489
O 1.478 -0.949 1.212
C 1.815 1.887 0.591
O -0.776 2.095 1.198

## CC#CC(=O)CP(C)C, C7H11OP

Rotational constants (GHz): 2.258, 0.779, 0.665

20
CC#CC(=O)CP(C)C C7H11OP
O -0.081 -2.255 -0.534
H -2.831 -1.030 -2.192
H 3.383 1.195 1.719
H 0.404 0.939 -1.207
C -1.491 -0.685 0.577
H 3.958 -0.432 2.090
H -2.130 0.355 -3.028
C 0.989 -0.784 0.920
C -0.181 -1.337 0.258
C 3.108 0.243 2.169
C 1.943 -0.313 1.494
H -0.140 2.049 0.066
C -1.992 -0.336 -2.196
H 2.895 0.414 3.223
H -0.602 2.341 -1.611
H -2.279 -1.437 0.541
P -1.992 0.636 -0.643
H -1.470 -0.228 1.565
H -1.071 -0.900 -2.342
C -0.422 1.564 -0.868

## CC#CCC(=O)C(=O)OC, C7H8O3

Rotational constants (GHz): 1.767, 0.828, 0.670

18
CC#CCC(=O)C(=O)OC C7H8O3
H -3.814 -0.909 -0.787
O -0.225 -2.120 1.840
H -3.792 0.250 0.573
O -1.310 1.033 1.106
C 2.093 0.405 -0.821
C 2.548 0.739 -2.167
H 2.238 1.746 -2.439
C 1.735 0.139 0.299
H 1.065 0.676 2.215
H -2.889 0.617 -0.907
H 3.633 0.687 -2.227
C -3.223 -0.179 -0.248
O -2.095 -0.903 0.264
C 1.243 -0.225 1.627
C -1.222 -0.154 0.922
C -0.064 -0.980 1.493
H 2.133 0.045 -2.895
H 1.946 -0.869 2.150

## CC#CCC(=O)CC(C)=O, C8H10O2

Rotational constants (GHz): 1.508, 1.042, 0.725

20
CC#CCC(=O)CC(C)=O C8H10O2
C -1.450 -0.477 -0.318
H 2.391 0.017 2.115
O -1.163 3.011 -1.049
H -2.123 1.133 0.842
H 2.994 0.571 0.527
C -1.887 0.911 -0.201
C 0.946 1.054 0.934
C 2.144 0.156 1.068
H 0.356 -3.052 -1.041
H -2.780 1.102 -0.793
H 0.856 0.756 -1.190
H 1.236 2.408 -0.690
C -1.057 -1.614 -0.419
O 0.278 1.397 1.883
H -1.321 -3.586 -1.108
C -0.607 -2.998 -0.535
H -0.502 -3.453 0.448
H 1.905 -0.806 0.613
C 0.618 1.538 -0.467
C -0.835 1.932 -0.619